# Conformers of C=C[C@H]1CC[C@@H](C(C)(C)O)[C@H](C(C)=O)O1, calculated (gas phase, atoms numbered as in the SMILES, hydrogens last, ±0.1 kcal/mol)

conformer	shape	relative energy (kcal/mol)
1	C1-C2-C3-C4 -125°; C5-C6-C7-C8 47°; C6-C7-O10-H31 43°; C6-C11-C12-C13 -159°; hydrogen bond O10-H···O14 1.99 Å	0.00
2	C1-C2-C3-C4 114°; C5-C6-C7-C8 -47°; C6-C7-O10-H31 34°; C6-C11-C12-C13 -167°; C2 on C3 equatorial; C7 on C6 axial; C12 on C11 axial; hydrogen bond O10-H···O15 1.99 Å	0.05
3	C1-C2-C3-C4 18°; C5-C6-C7-C8 -75°; C6-C7-O10-H31 56°; C6-C11-C12-C13 156°; C2 on C3 axial; C7 on C6 equatorial; C12 on C11 equatorial; hydrogen bond O10-H···O14 2.16 Å	1.18
4	C1-C2-C3-C4 121°; C5-C6-C7-C8 -75°; C6-C7-O10-H31 54°; C6-C11-C12-C13 161°; C2 on C3 axial; C7 on C6 equatorial; C12 on C11 equatorial; hydrogen bond O10-H···O14 2.12 Å	1.79